## Calculated deprotonation enthalpy by substituent (isolated molecules, 298.15 K, ±0.5 kcal/mol)

substituent: molecule | product | deprotonation enthalpy (kcal/mol)
aminomethyl: C#CCCC(O)CN | C#CCCC([O-])CN | 365.1
amino: C#CCCC(N)O | C#CCCC(N)[O-] | 364.8
H: C#CCCCO | C#CCCC[O-] | 371.5
hydroxymethyl: C#CCCC(O)CO | C#CCCC([O-])CO | 359.8
fluoromethyl: C#CCCC(O)CF | C#CCCC([O-])CF | 364.1